Conformers (calculated, isolated molecules, atoms numbered as in the SMILES, hydrogens last, ±0.1 kcal/mol)

C=C(CO/C=C\CO)[C@@H]1CO1:

{"conformer": "1", "shape": "C1-C2-C3-O4 -121°; C2-C3-O4-C5 70°; C3-O4-C5-C6 -159°; C5-C6-C7-O8 42°; C6-C7-O8-H20 -50°", "energy_above_the_lowest_kcal_per_mol": 0.00}
{"conformer": "2", "shape": "C1-C2-C3-O4 128°; C2-C3-O4-C5 -72°; C3-O4-C5-C6 148°; C5-C6-C7-O8 -112°; C6-C7-O8-H20 68°; hydrogen bond O8-H···O11 2.03 Å", "energy_above_the_lowest_kcal_per_mol": 0.86}
{"conformer": "3", "shape": "C1-C2-C3-O4 -123°; C2-C3-O4-C5 -169°; C3-O4-C5-C6 157°; C5-C6-C7-O8 -37°; C6-C7-O8-H20 45°", "energy_above_the_lowest_kcal_per_mol": 1.43}
{"conformer": "4", "shape": "C1-C2-C3-O4 -124°; C2-C3-O4-C5 -169°; C3-O4-C5-C6 -156°; C5-C6-C7-O8 38°; C6-C7-O8-H20 -47°", "energy_above_the_lowest_kcal_per_mol": 2.03}

C=C(CO/C=C/CO)OC(F)(F)F:

{"conformer": "1", "shape": "C1-C2-C3-O4 0°; C2-C3-O4-C5 -180°; C3-O4-C5-C6 1°; C5-C6-C7-O8 118°; C6-C7-O8-H22 -53°", "energy_above_the_lowest_kcal_per_mol": 0.00}
{"conformer": "2", "shape": "C1-C2-C3-O4 115°; C2-C3-O4-C5 178°; C3-O4-C5-C6 2°; C5-C6-C7-O8 116°; C6-C7-O8-H22 -53°", "energy_above_the_lowest_kcal_per_mol": 0.47}
{"conformer": "3", "shape": "C1-C2-C3-O4 1°; C2-C3-O4-C5 180°; C3-O4-C5-C6 2°; C5-C6-C7-O8 117°; C6-C7-O8-H22 169°", "energy_above_the_lowest_kcal_per_mol": 1.14}
{"conformer": "4", "shape": "C1-C2-C3-O4 -3°; C2-C3-O4-C5 178°; C3-O4-C5-C6 1°; C5-C6-C7-O8 115°; C6-C7-O8-H22 -53°", "energy_above_the_lowest_kcal_per_mol": 1.30}
{"conformer": "5", "shape": "C1-C2-C3-O4 115°; C2-C3-O4-C5 176°; C3-O4-C5-C6 2°; C5-C6-C7-O8 -116°; C6-C7-O8-H22 54°", "energy_above_the_lowest_kcal_per_mol": 1.66}

C=C(CO/C=C\CO)OC(F)(F)F:

{"conformer": "1", "shape": "C1-C2-C3-O4 4°; C2-C3-O4-C5 80°; C3-O4-C5-C6 -170°; C5-C6-C7-O8 126°; C6-C7-O8-H22 -56°", "energy_above_the_lowest_kcal_per_mol": 0.00}
{"conformer": "2", "shape": "C1-C2-C3-O4 3°; C2-C3-O4-C5 80°; C3-O4-C5-C6 -167°; C5-C6-C7-O8 -60°; C6-C7-O8-H22 58°", "energy_above_the_lowest_kcal_per_mol": 0.14}
{"conformer": "3", "shape": "C1-C2-C3-O4 2°; C2-C3-O4-C5 79°; C3-O4-C5-C6 -173°; C5-C6-C7-O8 -118°; C6-C7-O8-H22 56°", "energy_above_the_lowest_kcal_per_mol": 0.38}
{"conformer": "4", "shape": "C1-C2-C3-O4 6°; C2-C3-O4-C5 77°; C3-O4-C5-C6 -160°; C5-C6-C7-O8 38°; C6-C7-O8-H22 -55°", "energy_above_the_lowest_kcal_per_mol": 0.66}
{"conformer": "5", "shape": "C1-C2-C3-O4 -1°; C2-C3-O4-C5 174°; C3-O4-C5-C6 170°; C5-C6-C7-O8 120°; C6-C7-O8-H22 -57°", "energy_above_the_lowest_kcal_per_mol": 0.69}

C=C(CO/C=C/CO)c1ccccc1:

{"conformer": "1", "shape": "C1-C2-C3-O4 0°; C2-C3-O4-C5 180°; C3-O4-C5-C6 -1°; C5-C6-C7-O8 115°; C6-C7-O8-H23 -51°", "energy_above_the_lowest_kcal_per_mol": 0.00}
{"conformer": "2", "shape": "C1-C2-C3-O4 102°; C2-C3-O4-C5 178°; C3-O4-C5-C6 1°; C5-C6-C7-O8 -115°; C6-C7-O8-H23 53°", "energy_above_the_lowest_kcal_per_mol": 0.00}
{"conformer": "3", "shape": "C1-C2-C3-O4 140°; C2-C3-O4-C5 -70°; C3-O4-C5-C6 -2°; C5-C6-C7-O8 114°; C6-C7-O8-H23 -51°", "energy_above_the_lowest_kcal_per_mol": 0.12}
{"conformer": "4", "shape": "C1-C2-C3-O4 9°; C2-C3-O4-C5 82°; C3-O4-C5-C6 -6°; C5-C6-C7-O8 116°; C6-C7-O8-H23 -50°", "energy_above_the_lowest_kcal_per_mol": 0.38}
{"conformer": "5", "shape": "C1-C2-C3-O4 133°; C2-C3-O4-C5 -62°; C3-O4-C5-C6 167°; C5-C6-C7-O8 115°; C6-C7-O8-H23 -47°", "energy_above_the_lowest_kcal_per_mol": 0.96}

C=C(CO/C=C/COC)C(C)=O:

{"conformer": "1", "shape": "C1-C2-C3-O4 2°; C2-C3-O4-C5 180°; C3-O4-C5-C6 1°; C5-C6-C7-O8 116°; C6-C7-O8-C9 177°", "energy_above_the_lowest_kcal_per_mol": 0.00}
{"conformer": "2", "shape": "C1-C2-C3-O4 4°; C2-C3-O4-C5 81°; C3-O4-C5-C6 -5°; C5-C6-C7-O8 115°; C6-C7-O8-C9 176°", "energy_above_the_lowest_kcal_per_mol": 0.48}
{"conformer": "3", "shape": "C1-C2-C3-O4 4°; C2-C3-O4-C5 81°; C3-O4-C5-C6 -4°; C5-C6-C7-O8 107°; C6-C7-O8-C9 67°", "energy_above_the_lowest_kcal_per_mol": 1.29}
{"conformer": "4", "shape": "C1-C2-C3-O4 -106°; C2-C3-O4-C5 -176°; C3-O4-C5-C6 -1°; C5-C6-C7-O8 118°; C6-C7-O8-C9 -71°", "energy_above_the_lowest_kcal_per_mol": 1.51}
{"conformer": "5", "shape": "C1-C2-C3-O4 3°; C2-C3-O4-C5 82°; C3-O4-C5-C6 -171°; C5-C6-C7-O8 114°; C6-C7-O8-C9 177°", "energy_above_the_lowest_kcal_per_mol": 1.89}

C=C(CO/C=C\COC)CC(=O)O:

{"conformer": "1", "shape": "C1-C2-C3-O4 110°; C2-C3-O4-C5 152°; C3-O4-C5-C6 -157°; C5-C6-C7-O8 103°; C6-C7-O8-C9 177°; hydrogen bond O13-H···O8 1.76 Å", "energy_above_the_lowest_kcal_per_mol": 0.00}
{"conformer": "2", "shape": "C1-C2-C3-O4 134°; C2-C3-O4-C5 107°; C3-O4-C5-C6 -142°; C5-C6-C7-O8 104°; C6-C7-O8-C9 178°; hydrogen bond O13-H···O8 1.84 Å", "energy_above_the_lowest_kcal_per_mol": 4.24}
{"conformer": "3", "shape": "C1-C2-C3-O4 -138°; C2-C3-O4-C5 -164°; C3-O4-C5-C6 -179°; C5-C6-C7-O8 -105°; C6-C7-O8-C9 71°", "energy_above_the_lowest_kcal_per_mol": 4.64}
{"conformer": "4", "shape": "C1-C2-C3-O4 132°; C2-C3-O4-C5 169°; C3-O4-C5-C6 162°; C5-C6-C7-O8 -112°; C6-C7-O8-C9 71°", "energy_above_the_lowest_kcal_per_mol": 5.27}
{"conformer": "5", "shape": "C1-C2-C3-O4 5°; C2-C3-O4-C5 78°; C3-O4-C5-C6 -175°; C5-C6-C7-O8 -109°; C6-C7-O8-C9 71°", "energy_above_the_lowest_kcal_per_mol": 5.83}